## Geometry of C[C@H](CF)[C@]1(C=O)CC[C@H](OCS(N)(=O)=O)C1, C10H18FNO4S (calculated, isolated molecules, Å, at the energy minimum)

35
C[C@H](CF)[C@]1(C=O)CC[C@H](OCS(N)(=O)=O)C1
F 0.7372 -2.5548 1.8813
C 0.8567 -1.2412 -2.7575
O 0.2372 -0.9674 -3.7545
C 0.6697 -1.8999 -0.3925
H 2.5857 0.1508 -1.7332
H 1.5392 2.5461 -1.0430
H -0.0228 -3.4357 -1.7780
H 1.7019 -2.2672 -0.4210
H -1.0736 2.2604 -1.2794
C 1.7005 0.3515 -1.1274
N -0.2617 1.0676 3.4400
H -0.7062 0.5629 4.1923
H 0.6574 1.4138 3.6702
O -0.2543 1.6389 0.5079
C -1.4845 1.7152 1.1521
H -2.1414 2.4744 0.7147
H 2.0146 0.3453 -0.0856
H 1.7456 -1.8998 -2.8137
C -0.7420 0.0876 -1.3259
O -0.4995 3.4629 2.8163
H -1.1749 0.1036 -2.3265
S -1.2302 2.2407 2.8360
H 0.9717 -0.6300 1.3619
C -0.2684 -3.0347 -0.7949
H -1.3018 -2.6858 -0.8278
H -0.2080 -3.8485 -0.0755
C 0.3982 -1.4954 1.0435
C 1.0343 1.6820 -1.4686
H -2.0159 0.7606 1.2042
H 0.9675 1.8086 -2.5505
H -1.4816 -0.3522 -0.6588
O -2.5060 2.1241 3.4656
H -0.6603 -1.2888 1.2062
C 0.5826 -0.7063 -1.3631
C -0.3663 1.5109 -0.9150

Rotational constants (GHz): 0.682, 0.259, 0.214